Geometry (calculated, isolated molecules, Å, at the energy minimum)

40
C13H25FSi
H 0.867 -2.058 2.601
C 1.699 1.293 2.705
H -4.082 0.950 -1.218
H -0.971 -0.992 -3.438
H -1.317 0.232 2.006
C 2.847 -0.554 1.479
H -0.183 -1.910 0.701
C 0.975 -1.064 3.036
H 2.736 -1.509 0.966
C -1.335 -0.268 -0.139
H 3.269 0.162 0.772
H 2.408 1.208 3.529
C 0.001 -1.064 0.035
H 2.084 2.035 2.003
H 1.115 -0.771 -1.841
C -0.313 1.937 -2.119
H 3.561 -0.686 2.294
C 1.505 -0.058 2.017
H -2.225 -0.877 0.040
C -0.904 0.612 1.072
Si -1.664 0.716 -1.702
H 1.559 -3.107 -2.318
H -3.545 2.162 -2.381
H 0.756 1.665 3.109
H 0.672 -3.606 -0.775
C 0.548 0.142 0.842
H 0.645 1.457 -2.320
H -1.092 1.685 1.022
H 1.672 -1.144 3.871
H 1.024 0.831 0.136
H -2.645 -1.236 -2.949
H 0.009 -0.760 3.440
C -1.889 -0.475 -3.156
C -3.270 1.634 -1.467
F -2.324 0.255 -4.279
C 0.753 -1.536 -1.159
C 1.009 -2.816 -1.434
H -0.167 2.651 -1.306
H -0.597 2.500 -3.009
H -3.192 2.368 -0.664

Structure: C=C[C@H]1[C@H](C(C)(C)C)C[C@H]1[Si](C)(C)CF

40
C13H25FSi
C -1.314 -0.248 -1.900
H 0.578 -4.097 -0.768
H 0.548 -0.862 0.946
C -2.523 -0.708 -2.227
H -2.850 -0.756 -3.255
C 2.495 -2.247 -0.066
C -0.187 1.305 -0.258
H 0.059 -3.241 0.687
H 2.942 -3.173 -0.432
H -1.624 -0.403 0.182
H 1.606 0.755 -1.412
H -3.215 -1.048 -1.467
H 0.402 -1.903 -2.782
H 2.002 0.978 0.297
H -0.650 0.095 -2.687
C 1.222 0.661 -0.396
H 2.389 -2.326 1.017
H 1.963 -1.107 -2.542
F -2.768 3.202 2.542
C 0.571 -0.713 -0.137
H -0.429 2.024 -1.047
C -0.823 -0.107 -0.501
C 0.188 -3.150 -0.393
Si -0.573 2.102 1.389
H 1.860 -2.863 -2.568
H -0.792 -2.985 -0.843
H -0.627 1.433 3.752
C 1.139 -2.003 -0.732
H 0.720 0.644 2.929
H 0.323 4.328 0.780
C -2.399 2.592 1.329
C 1.346 -1.956 -2.245
H -2.609 3.305 0.529
H 1.518 3.396 1.681
H 3.187 -1.432 -0.281
C 0.457 3.640 1.616
H -3.057 1.732 1.184
H -0.925 0.034 2.723
H 0.174 4.162 2.530
C -0.326 0.939 2.827

Structure: C=C[C@H]1[C@@H](C(C)(C)C)C[C@@H]1[Si](C)(C)CF

40
C13H25FSi
H -1.418 1.121 -1.849
C 0.453 1.254 -0.580
C 1.055 0.581 3.066
C -2.206 -1.672 2.411
H 1.553 -0.377 2.982
H -3.653 -1.484 -1.331
H -1.885 0.988 0.579
H 0.158 2.290 -0.377
H 2.555 -0.655 -0.569
H 2.625 2.067 -3.117
C -0.931 -2.857 -0.091
H -4.377 -0.812 0.130
C -1.244 0.179 0.212
Si -2.029 -1.485 0.537
H -0.445 -0.358 -1.771
H -2.837 -0.895 2.849
H 1.265 2.993 -2.473
C 0.379 1.097 2.038
H 1.683 -0.737 -2.105
H 0.981 1.439 -3.265
H 2.461 3.074 -0.238
H -1.243 -1.640 2.925
C 1.662 1.985 -2.610
C 2.800 2.047 -0.388
H 2.900 1.580 0.592
H 3.787 2.081 -0.852
H -1.357 -3.826 0.169
C 0.213 0.437 0.717
C 1.818 1.274 -1.267
C -3.717 -1.594 -0.247
F -2.803 -2.913 2.707
H -0.826 -2.818 -1.177
H -0.109 2.061 2.153
C -0.752 0.533 -1.221
H 0.788 -0.493 0.692
C 2.366 -0.132 -1.507
H -4.181 -2.557 -0.033
H 0.069 -2.806 0.344
H 3.312 -0.071 -2.046
H 1.131 1.099 4.011

Structure: C=C[C@@H]1[C@@H](C(C)(C)C)C[C@H]1[Si](C)(C)CF

52
C22H28OSi
H -1.766 -0.071 -0.034
C 2.416 1.474 -1.239
H 4.316 2.358 -1.594
C 1.657 -1.843 0.178
H -1.950 0.223 3.795
C 2.886 -2.376 -0.505
H 3.793 -2.593 0.044
C 0.538 -1.921 -0.887
H -1.157 0.201 -3.059
C -0.223 2.696 1.109
C 0.973 2.624 0.352
Si -2.762 1.766 2.034
H -4.235 0.906 0.232
H 1.135 -0.434 -2.302
H 3.921 4.279 -0.066
C -0.992 0.682 0.071
H 3.061 -3.927 -2.119
C -2.792 0.230 3.101
H -2.769 4.202 2.512
H -3.664 3.308 3.738
C 1.176 1.542 -0.549
C 2.485 -3.114 -1.699
H -0.697 -4.489 -1.676
H -1.842 -0.991 -1.957
H -2.727 -0.672 2.492
C 3.158 3.524 -0.191
H 1.801 4.429 1.187
C 0.983 -3.083 -1.829
H 0.696 -2.865 -2.860
C 0.949 -5.362 -0.740
C 3.378 2.438 -1.063
H -5.178 1.709 1.485
H -0.337 3.529 1.793
H 1.424 -2.496 1.021
H -0.401 -2.192 -0.399
C -1.204 1.738 0.998
H -1.903 3.317 3.770
C 0.351 -4.382 -1.417
C 1.980 3.609 0.503
H 0.407 -6.254 -0.461
C 0.281 -0.606 -1.653
H 2.628 0.640 -1.891
H -0.825 -1.512 -3.294
C -2.772 3.291 3.111
H 1.988 -5.306 -0.446
C 0.142 0.564 -0.699
H -4.286 2.665 0.299
C -4.254 1.762 0.908
O 3.090 -1.818 -1.814
C -0.958 -0.736 -2.542
H -3.712 0.173 3.684
H 1.794 -0.835 0.566

Structure: C=C[C@H]1[C@H]([C@@H](C)c2cc([Si](C)(C)C)cc3ccccc23)C[C@@H]2O[C@H]12

45
C15H22F5NOS
C 0.478 2.734 -2.265
C 1.918 -0.726 -1.080
C -0.864 -1.635 -0.723
C 2.118 0.489 3.309
H 3.093 0.047 3.146
F -0.020 -3.812 2.898
H -1.801 0.244 -2.167
H 0.137 0.701 2.676
H 0.682 2.398 -3.285
H 2.004 1.141 4.163
C 0.213 -1.872 1.577
H -0.518 -1.921 -1.717
C 1.102 0.245 2.483
H 1.778 -0.388 -2.103
F -3.250 0.531 -0.335
H 0.554 -3.153 -0.106
H 0.901 1.878 0.744
H 2.944 -0.498 -0.798
C 1.184 -0.697 1.313
H 2.204 -1.090 1.293
C 0.985 -0.027 -0.094
F 1.914 -3.480 1.937
H 1.238 -2.369 3.439
H -1.986 3.757 -2.652
C -1.968 2.668 -2.660
C 0.864 -2.844 2.533
C -0.821 0.594 -1.840
C -0.835 2.129 -1.788
C -2.516 0.338 0.767
H -1.024 -3.326 0.613
S 1.935 2.305 -1.242
C -0.487 -0.163 -0.551
F -2.872 -0.862 1.251
H 1.786 -1.804 -1.043
H -0.118 0.263 -2.607
F -2.883 1.245 1.664
C -0.274 -2.592 0.323
H -1.843 2.341 -3.695
O -1.204 0.461 0.577
H -1.949 -1.714 -0.756
H 0.399 3.821 -2.277
H -0.654 -1.480 2.111
N 1.399 1.368 0.032
H -1.015 2.451 -0.761
H -2.932 2.307 -2.306

Structure: C=C[C@H]1[C@H](C(F)F)CC[C@]2(OC(F)(F)F)C[C@H](C)CSN[C@@]12C